**Calculated bond strengths (isolated molecules, 298.15 K, some bonds left out, machine-learned potential, ±0.02 eV)**

C1CC2OCOC2O1

bond: radicals formed | bond dissociation enthalpy (eV)
C-H: [CH]1CC2OCOC2O1 + hydrogen atom, [H] | 4.120
C-H: [CH]1COC2OCOC12 + hydrogen atom, [H] | 4.325
C-H: C1C[C]2OCOC2O1 + hydrogen atom, [H] | 4.300
C-H: [CH]1OC2CCOC2O1 + hydrogen atom, [H] | 4.042
C-H: C1CC2OCO[C]2O1 + hydrogen atom, [H] | 4.344

CCCC=CCC(=O)O

C-C: methyl radical, [CH3] + [CH2]CC=CCC(=O)O | 3.895
C-C: ethyl radical, [CH2]C + [CH2]C=CCC(=O)O | 3.229
C-C: [CH2]CC + [CH]=CCC(=O)O | 4.389
C-C: [CH]=CCCC + [CH2]C(=O)O | 4.207
C-C: [CH2]C=CCCC + O=[C]O | 3.377
C-O: CCCC=CC[C]=O + hydroxyl radical, [OH] | 4.729
C-H: [CH2]CCC=CCC(=O)O + hydrogen atom, [H] | 4.388
C-H: C[CH]CC=CCC(=O)O + hydrogen atom, [H] | 4.291
C-H: CC[CH]C=CCC(=O)O + hydrogen atom, [H] | 3.717
C-H: CCC[C]=CCC(=O)O + hydrogen atom, [H] | 4.694
C-H: CCCC=[C]CC(=O)O + hydrogen atom, [H] | 4.794
C-H: CCCC=C[CH]C(=O)O + hydrogen atom, [H] | 3.559
O-H: CCCC=CCC([O])=O + hydrogen atom, [H] | 4.735

C=COC(C=C)P(C)C

C-O: vinyl radical, [CH]=C + C=CC([O])P(C)C | 3.924
C-O: C=C[O] + C=C[CH]P(C)C | 2.113
C-C: C=CO[CH]P(C)C + vinyl radical, [CH]=C | 4.138
C-P: C=C[CH]OC=C + C[P]C | 2.411
C-P: C=COC(C=C)[P]C + methyl radical, [CH3] | 3.249
C-H: [CH]=COC(C=C)P(C)C + hydrogen atom, [H] | 4.899
C-H: C=[C]OC(C=C)P(C)C + hydrogen atom, [H] | 4.731
C-H: C=CO[C](C=C)P(C)C + hydrogen atom, [H] | 3.584
C-H: C=[C]C(OC=C)P(C)C + hydrogen atom, [H] | 4.723
C-H: [CH]=CC(OC=C)P(C)C + hydrogen atom, [H] | 4.850
C-H: [CH2]P(C)C(C=C)OC=C + hydrogen atom, [H] | 4.269

CCCOC(=O)C(N)S(C)(=O)=O

C-C: methyl radical, [CH3] + [CH2]COC(=O)C(N)S(C)(=O)=O | 3.977
C-C: ethyl radical, [CH2]C + [CH2]OC(=O)C(N)S(C)(=O)=O | 3.955
C-O: [CH2]CC + CS(=O)(=O)C(N)C([O])=O | 4.077
C-O: CCC[O] + CS(=O)(=O)C(N)[C]=O | 4.467
C-C: CCCO[C]=O + CS(=O)(=O)[CH]N | 3.543
C-N: CCCOC(=O)[CH]S(C)(=O)=O + amino radical, [NH2] | 3.816
C-S: CCCOC(=O)[CH]N + C[S](=O)=O | 2.273
C-H: [CH2]CCOC(=O)C(N)S(C)(=O)=O + hydrogen atom, [H] | 4.424
C-H: C[CH]COC(=O)C(N)S(C)(=O)=O + hydrogen atom, [H] | 4.294
C-H: CC[CH]OC(=O)C(N)S(C)(=O)=O + hydrogen atom, [H] | 4.317
C-H: CCCOC(=O)[C](N)S(C)(=O)=O + hydrogen atom, [H] | 3.588
N-H: CCCOC(=O)C([NH])S(C)(=O)=O + hydrogen atom, [H] | 4.549
C-H: [CH2]S(=O)(=O)C(N)C(=O)OCCC + hydrogen atom, [H] | 4.532

OCC1CS1

C-C: [CH2]O + [CH]1CS1 | 3.948
O-H: [O]CC1CS1 + hydrogen atom, [H] | 4.642
C-H: OC[C]1CS1 + hydrogen atom, [H] | 4.404
C-H: OCC1[CH]S1 + hydrogen atom, [H] | 4.435

C#CCOC(=O)C(N)S(C)(=O)=O

C-C: [C]#C + [CH2]OC(=O)C(N)S(C)(=O)=O | 5.282
C-O: C#C[CH2] + CS(=O)(=O)C(N)C([O])=O | 3.364
C-O: C#CC[O] + CS(=O)(=O)C(N)[C]=O | 4.413
C-C: C#CCO[C]=O + CS(=O)(=O)[CH]N | 3.530
C-N: C#CCOC(=O)[CH]S(C)(=O)=O + amino radical, [NH2] | 3.792
C-S: C#CCOC(=O)[CH]N + C[S](=O)=O | 2.216
C-H: [C]#CCOC(=O)C(N)S(C)(=O)=O + hydrogen atom, [H] | 5.817
C-H: C#C[CH]OC(=O)C(N)S(C)(=O)=O + hydrogen atom, [H] | 3.838
C-H: C#CCOC(=O)[C](N)S(C)(=O)=O + hydrogen atom, [H] | 3.536
N-H: C#CCOC(=O)C([NH])S(C)(=O)=O + hydrogen atom, [H] | 4.511
C-H: C#CCOC(=O)C(N)S([CH2])(=O)=O + hydrogen atom, [H] | 4.538

O=C(O)COB(O)O

C-O: O=[C]COB(O)O + hydroxyl radical, [OH] | 4.734
C-C: O=[C]O + [CH2]OB(O)O | 3.874
C-O: [CH2]C(=O)O + [O]B(O)O | 3.958
B-O: [O]CC(=O)O + O[B]O | 5.980
B-O: O=C(O)CO[B]O + hydroxyl radical, [OH] | 6.524
O-H: [O]C(=O)COB(O)O + hydrogen atom, [H] | 4.812
C-H: O=C(O)[CH]OB(O)O + hydrogen atom, [H] | 3.864
O-H: [O]B(O)OCC(=O)O + hydrogen atom, [H] | 5.251

COCCc1cccc(NC(C)=O)c1

C-O: methyl radical, [CH3] + CC(=O)Nc1cccc(CC[O])c1 | 3.631
C-O: methoxy radical, C[O] + [CH2]Cc1cccc(NC(C)=O)c1 | 3.751
C-C: [CH2]OC + [CH2]c1cccc(NC(C)=O)c1 | 3.252
C-C: [CH2]COC + CC(=O)Nc1c[c]ccc1 | 4.499
C-N: COCCc1c[c]ccc1 + CC([NH])=O | 4.756
C-N: COCCc1cccc([NH])c1 + acetyl radical, C[C]=O | 3.591
C-C: COCCc1cccc(N[C]=O)c1 + methyl radical, [CH3] | 3.797
C-H: [CH2]OCCc1cccc(NC(C)=O)c1 + hydrogen atom, [H] | 4.173
C-H: CO[CH]Cc1cccc(NC(C)=O)c1 + hydrogen atom, [H] | 4.122
C-H: COC[CH]c1cccc(NC(C)=O)c1 + hydrogen atom, [H] | 3.892
C-H: COCCc1[c]ccc(NC(C)=O)c1 + hydrogen atom, [H] | 4.906
C-H: COCCc1c[c]cc(NC(C)=O)c1 + hydrogen atom, [H] | 4.877
C-H: COCCc1cc[c]c(NC(C)=O)c1 + hydrogen atom, [H] | 4.908
N-H: COCCc1cccc([N]C(C)=O)c1 + hydrogen atom, [H] | 4.158
C-H: [CH2]C(=O)Nc1cccc(CCOC)c1 + hydrogen atom, [H] | 4.245
C-H: COCCc1[c]c(NC(C)=O)ccc1 + hydrogen atom, [H] | 4.912